Calculated conformers (gas phase, atoms numbered as in the SMILES, hydrogens last, machine-learned potential, ±0.4 kJ/mol)

**CO/C=C(\O)CCC#N**

| conformer | shape | ΔE (kJ/mol) |
| --- | --- | --- |
| 1 | C1-O2-C3-C4 -141°; C3-C4-O5-H14 1°; C3-C4-C6-C7 -116°; C4-C6-C7-C8 65° | 0.00 |
| 2 | C1-O2-C3-C4 -145°; C3-C4-O5-H14 0°; C3-C4-C6-C7 117°; C4-C6-C7-C8 178° | 1.78 |
| 3 | C1-O2-C3-C4 141°; C3-C4-O5-H14 0°; C3-C4-C6-C7 3°; C4-C6-C7-C8 66° | 6.99 |
| 4 | C1-O2-C3-C4 -143°; C3-C4-O5-H14 0°; C3-C4-C6-C7 -3°; C4-C6-C7-C8 -180° | 8.30 |
| 5 | C1-O2-C3-C4 177°; C3-C4-O5-H14 -1°; C3-C4-C6-C7 117°; C4-C6-C7-C8 75° | 12.78 |

18
CO/C=C(\O)CCC#N conformer 1, 0.00 kJ/mol
C -0.98 1.86 2.21
O -0.76 0.47 2.01
C 0.23 0.21 1.10
C 0.07 -0.81 0.26
O -1.07 -1.55 0.24
C 1.07 -1.23 -0.76
C 0.53 -1.06 -2.19
C 0.30 0.35 -2.51
N 0.13 1.47 -2.73
H -1.75 1.96 2.96
H -1.30 2.33 1.28
H -0.06 2.35 2.55
H 1.12 0.82 1.13
H -1.66 -1.18 0.90
H 1.31 -2.29 -0.62
H 1.98 -0.66 -0.63
H -0.41 -1.60 -2.29
H 1.24 -1.46 -2.91

18
CO/C=C(\O)CCC#N conformer 2, 1.78 kJ/mol
C 2.32 0.50 -2.45
O 0.99 0.22 -2.05
C 0.78 0.40 -0.70
C -0.06 -0.42 -0.07
O -0.66 -1.46 -0.71
C -0.45 -0.29 1.36
C -1.95 -0.03 1.50
C -2.36 0.06 2.90
N -2.64 0.13 4.02
H 2.36 0.37 -3.53
H 3.02 -0.17 -1.97
H 2.57 1.54 -2.21
H 1.26 1.24 -0.23
H -0.36 -1.44 -1.62
H -0.20 -1.21 1.89
H 0.11 0.52 1.82
H -2.22 0.90 1.00
H -2.51 -0.84 1.03

18
CO/C=C(\O)CCC#N conformer 3, 6.99 kJ/mol
C 2.76 -0.83 0.56
O 1.55 -0.64 1.28
C 0.58 -0.00 0.55
C -0.68 -0.41 0.67
O -1.01 -1.47 1.47
C -1.88 0.19 0.03
C -1.60 1.35 -0.92
C -0.85 0.94 -2.11
N -0.26 0.62 -3.06
H 3.46 -1.30 1.23
H 3.16 0.13 0.23
H 2.59 -1.46 -0.32
H 0.90 0.81 -0.09
H -0.18 -1.79 1.86
H -2.41 -0.61 -0.51
H -2.56 0.54 0.81
H -1.04 2.13 -0.42
H -2.54 1.78 -1.26

18
CO/C=C(\O)CCC#N conformer 4, 8.30 kJ/mol
C 1.79 2.17 -1.41
O 1.92 1.03 -0.58
C 0.74 0.35 -0.42
C 0.48 -0.19 0.77
O 1.33 -0.01 1.82
C -0.70 -1.03 1.13
C -1.69 -1.21 -0.01
C -2.82 -2.04 0.40
N -3.71 -2.70 0.73
H 2.78 2.61 -1.51
H 1.11 2.90 -0.97
H 1.43 1.89 -2.40
H 0.11 0.23 -1.29
H 2.06 0.52 1.50
H -0.34 -2.01 1.46
H -1.20 -0.58 1.99
H -1.21 -1.68 -0.87
H -2.08 -0.24 -0.34

**CO/C=C(/O)CCC(=O)O**

| conformer | shape | ΔE (kJ/mol) |
| --- | --- | --- |
| 1 | C1-O2-C3-C4 141°; C3-C4-O5-H15 -149°; C3-C4-C6-C7 93°; C4-C6-C7-C8 69°; C6-C7-C8-O9 -5°; hydrogen bond O5-H···O9 1.89 Å | 0.00 |
| 2 | C1-O2-C3-C4 123°; C3-C4-O5-H15 1°; C3-C4-C6-C7 -123°; C4-C6-C7-C8 70°; C6-C7-C8-O9 14° | 8.99 |
| 3 | C1-O2-C3-C4 -131°; C3-C4-O5-H15 -4°; C3-C4-C6-C7 -5°; C4-C6-C7-C8 70°; C6-C7-C8-O9 15° | 12.93 |
| 4 | C1-O2-C3-C4 -148°; C3-C4-O5-H15 -147°; C3-C4-C6-C7 81°; C4-C6-C7-C8 58°; C6-C7-C8-O9 -155° | 15.85 |
| 5 | C1-O2-C3-C4 -137°; C3-C4-O5-H15 11°; C3-C4-C6-C7 -100°; C4-C6-C7-C8 -62°; C6-C7-C8-O9 117° | 16.65 |

**CO/C=C(\O)CCC(=O)O**

| conformer | shape | ΔE (kJ/mol) |
| --- | --- | --- |
| 1 | C1-O2-C3-C4 -143°; C3-C4-O5-H15 0°; C3-C4-C6-C7 -113°; C4-C6-C7-C8 73°; C6-C7-C8-O9 24° | 0.00 |
| 2 | C1-O2-C3-C4 -143°; C3-C4-O5-H15 0°; C3-C4-C6-C7 -121°; C4-C6-C7-C8 -179°; C6-C7-C8-O9 0° | 0.92 |
| 3 | C1-O2-C3-C4 -139°; C3-C4-O5-H15 1°; C3-C4-C6-C7 -113°; C4-C6-C7-C8 62°; C6-C7-C8-O9 -121° | 3.41 |
| 4 | C1-O2-C3-C4 145°; C3-C4-O5-H15 1°; C3-C4-C6-C7 -112°; C4-C6-C7-C8 63°; C6-C7-C8-O9 -127° | 4.39 |
| 5 | C1-O2-C3-C4 142°; C3-C4-O5-H15 0°; C3-C4-C6-C7 3°; C4-C6-C7-C8 180°; C6-C7-C8-O9 2° | 5.43 |

**CO/C=C(/O)CCOC**

| conformer | shape | ΔE (kJ/mol) |
| --- | --- | --- |
| 1 | C1-O2-C3-C4 -141°; C3-C4-O5-H14 151°; C3-C4-C6-C7 -115°; C4-C6-C7-O8 -63°; C6-C7-O8-C9 174°; hydrogen bond O5-H···O8 1.93 Å | 0.00 |
| 2 | C1-O2-C3-C4 141°; C3-C4-O5-H14 157°; C3-C4-C6-C7 -122°; C4-C6-C7-O8 -63°; C6-C7-O8-C9 177°; hydrogen bond O5-H···O8 1.92 Å | 0.04 |
| 3 | C1-O2-C3-C4 -144°; C3-C4-O5-H14 -155°; C3-C4-C6-C7 128°; C4-C6-C7-O8 62°; C6-C7-O8-C9 80°; hydrogen bond O5-H···O8 1.90 Å | 5.77 |
| 4 | C1-O2-C3-C4 -138°; C3-C4-O5-H14 150°; C3-C4-C6-C7 -121°; C4-C6-C7-O8 -61°; C6-C7-O8-C9 -81°; hydrogen bond O5-H···O8 1.91 Å | 6.32 |

**CO/C=C(\O)CCOC**

| conformer | shape | ΔE (kJ/mol) |
| --- | --- | --- |
| 1 | C1-O2-C3-C4 -140°; C3-C4-O5-H14 1°; C3-C4-C6-C7 -119°; C4-C6-C7-O8 67°; C6-C7-O8-C9 -177° | 0.00 |
| 2 | C1-O2-C3-C4 -141°; C3-C4-O5-H14 0°; C3-C4-C6-C7 -115°; C4-C6-C7-O8 180°; C6-C7-O8-C9 78° | 4.80 |
| 3 | C1-O2-C3-C4 -139°; C3-C4-O5-H14 0°; C3-C4-C6-C7 -2°; C4-C6-C7-O8 -180°; C6-C7-O8-C9 179° | 4.83 |
| 4 | C1-O2-C3-C4 146°; C3-C4-O5-H14 0°; C3-C4-C6-C7 12°; C4-C6-C7-O8 -60°; C6-C7-O8-C9 -64° | 6.29 |

**CO/C=C(/O)C[Si](C)(C)C**

| conformer | shape | ΔE (kJ/mol) |
| --- | --- | --- |
| 1 | C1-O2-C3-C4 -130°; C3-C4-O5-H15 0°; C3-C4-C6-Si7 -92°; C4-C6-Si7-C8 -53° | 0.00 |
| 2 | C1-O2-C3-C4 -140°; C3-C4-O5-H15 1°; C3-C4-C6-Si7 96°; C4-C6-Si7-C8 -66° | 0.57 |
| 3 | C1-O2-C3-C4 -140°; C3-C4-O5-H15 -161°; C3-C4-C6-Si7 -95°; C4-C6-Si7-C8 62° | 3.03 |
| 4 | C1-O2-C3-C4 144°; C3-C4-O5-H15 -155°; C3-C4-C6-Si7 -95°; C4-C6-Si7-C8 179° | 3.73 |